Calculated geometry (isolated molecules, Å, at the energy minimum)

21
C7H10O3S
H 0.23 0.57 1.86
C -1.98 -1.11 2.06
H -0.37 2.66 -2.04
H 1.06 -1.36 -1.44
H 2.18 -0.03 -1.83
C 1.33 -0.32 -1.23
C 1.62 -0.16 0.28
C 0.24 0.00 0.93
H 2.20 0.74 0.45
O -1.66 1.22 0.03
O -0.78 -2.31 0.04
H -1.78 -0.54 2.96
H 2.17 -1.01 0.69
C -0.61 0.67 -0.15
O 1.62 2.39 -1.99
C 0.49 1.99 -1.88
S -0.44 -1.65 1.33
C 0.13 0.57 -1.48
H -2.52 -2.02 2.31
H -2.55 -0.52 1.34
H -0.58 0.19 -2.22
SMILES: C[S@@](=O)[C@H]1CC[C@H](C=O)C1=O

19
C8H7BrClNO
C 1.65 0.49 -0.18
C 0.30 0.21 0.03
H 0.50 -1.62 -0.89
H 1.81 3.57 1.25
O -2.40 -0.95 0.13
C 2.19 1.69 0.25
C -1.69 -2.90 -0.95
H -2.02 -3.55 -0.15
C -1.44 -1.51 -0.37
Cl -0.95 3.50 1.90
H 3.24 1.89 0.09
Br -0.19 -3.78 -1.81
C 0.06 2.34 1.10
H -2.47 -2.81 -1.70
H 2.27 -0.24 -0.68
H -1.56 0.95 0.84
C 1.40 2.63 0.90
N -0.18 -1.02 -0.44
C -0.52 1.15 0.67
SMILES: O=C(CBr)Nc1cccc(Cl)c1

20
C6H12O2
H 2.90 -0.59 1.00
C 2.72 1.56 0.53
H 3.40 1.56 -0.32
H -1.95 0.92 -0.83
H 1.94 2.29 0.34
H -0.31 -1.66 0.81
C -1.17 0.19 -0.60
H 0.03 1.70 0.28
C -0.29 0.69 0.53
O 0.59 -1.49 1.11
H -1.98 -1.81 -2.09
C 2.18 0.19 0.78
H -0.58 0.02 -1.50
O -1.78 -1.03 -0.18
C -2.58 -1.59 -1.20
H -3.39 -0.91 -1.48
H -0.90 0.76 1.44
H 3.30 1.91 1.39
C 0.89 -0.18 0.79
H -3.00 -2.52 -0.81
SMILES: C/C=C(/O)CCOC

20
C6H12O2
C 0.51 1.16 -0.09
H 0.51 -0.41 4.14
C 0.10 0.25 1.02
H 1.17 -1.79 3.29
H -0.11 2.06 -0.09
H -0.72 -1.35 -2.95
H 0.81 1.17 -2.24
H 1.55 1.46 0.06
C 0.49 -0.94 3.19
H -0.78 0.22 -3.79
C 0.89 -0.05 2.06
O -0.99 0.30 -1.73
H -1.48 -0.12 0.05
H -0.52 -1.33 3.05
H 1.87 0.39 2.08
H -2.26 -0.48 -3.09
H 0.93 -0.44 -1.49
C 0.39 0.52 -1.46
O -1.17 -0.24 0.95
C -1.19 -0.37 -2.96
SMILES: C/C=C(\O)CCOC

52
C16H28ClN5O2
H -2.20 -0.95 0.53
H -2.45 -5.08 -2.58
N -0.68 4.90 1.60
H 1.01 0.95 -0.27
H -2.53 0.53 -4.09
C -2.66 -0.40 -3.52
H -0.50 -3.35 -3.07
H -1.10 0.21 -0.22
H -2.73 -4.07 -1.15
H 3.70 -0.83 1.90
H -3.54 -0.86 -1.90
C 3.84 -1.67 1.21
N -1.57 -1.89 -1.93
H 3.17 -0.81 -0.52
H -2.16 -3.03 -3.54
C -1.16 -0.79 0.23
H 0.74 3.44 0.19
C 1.05 3.26 1.22
N -1.32 5.78 2.36
O -0.40 -0.84 1.43
H -1.38 6.75 4.17
H -0.89 -2.82 -0.21
C -0.84 6.02 3.58
H 1.39 -2.67 0.83
H -1.03 0.10 -2.25
H 2.13 3.38 1.29
H -0.58 -0.97 -3.58
H 1.00 -0.87 -1.58
H -0.42 1.74 1.61
N 0.93 4.48 3.31
H 4.88 -1.68 0.89
H 3.64 -2.59 1.76
H 0.68 5.56 5.05
C -1.51 -3.14 -2.68
H 1.41 -0.75 2.23
C 0.40 4.29 2.09
C -1.35 -0.76 -2.83
H 0.95 1.70 2.69
C 1.31 0.79 0.77
O -3.67 -0.18 -2.56
C -0.71 -1.88 -0.73
H 1.14 -2.63 -1.58
C 0.29 5.37 4.06
H -2.96 -1.18 -4.23
C 1.00 -0.63 1.23
C -2.00 -4.36 -1.91
N 2.98 -1.64 0.03
C 0.79 -1.77 -1.00
Cl -0.70 -5.25 -1.06
H 2.40 0.92 0.80
C 0.66 1.85 1.65
C 1.56 -1.72 0.31
SMILES: CN[C@@H]1C[C@H](N(CCO)CCCl)CO[C@@H]1CCCc1nccnn1

19
C6H9NOSSi
H -2.80 -1.03 -1.46
Si -2.09 -1.19 -0.19
C -1.10 1.03 1.29
H 1.79 -1.94 -0.27
C 2.16 -1.39 -1.13
H -2.00 0.90 1.87
C 0.35 0.45 -0.47
C -0.85 0.18 0.20
H -1.59 -2.55 0.06
H 2.90 -0.64 -0.83
C 0.96 2.18 0.86
H 1.68 2.95 1.09
H -3.09 -0.94 0.89
H -0.39 2.70 2.45
O -0.33 -1.53 -2.02
C -0.20 2.03 1.62
N 1.23 1.40 -0.18
S 0.78 -0.54 -1.90
H 2.58 -2.06 -1.88
SMILES: C[S@@](=O)c1ncccc1[SiH3]